Geometry (computed, gas phase, Å, at the energy minimum)

C=C/C=C/OCOC, C6H10O2

Rotational constants (GHz): 4.159, 0.998, 0.890

18
C=C/C=C/OCOC
C 2.86 0.91 -1.72
C 2.27 1.01 -0.52
C 1.10 0.24 -0.12
C 0.57 0.40 1.10
O -0.50 -0.26 1.63
C -1.01 -1.35 0.89
O -1.67 -0.97 -0.27
C -2.83 -0.20 -0.01
H 3.73 1.49 -1.97
H 2.47 0.23 -2.48
H 2.68 1.69 0.21
H 0.66 -0.43 -0.85
H 0.97 1.11 1.80
H -0.20 -2.00 0.59
H -1.69 -1.84 1.59
H -3.52 -0.74 0.65
H -2.58 0.76 0.44
H -3.31 -0.03 -0.97

COc1ccc([C@@H]2C[C@H]2P(C)C)cc1, C12H17OP

Rotational constants (GHz): 1.737, 0.229, 0.224

31
COc1ccc([C@@H]2C[C@H]2P(C)C)cc1
C -0.68 1.35 5.25
O 0.29 0.64 4.51
C -0.03 0.32 3.23
C -1.25 0.62 2.62
C -1.47 0.23 1.30
C -0.51 -0.45 0.57
C -0.79 -0.83 -0.84
C -0.22 -2.09 -1.44
C 0.30 -0.75 -1.89
P -0.15 -0.16 -3.54
C 1.32 -0.74 -4.49
C 0.30 1.61 -3.36
C 0.71 -0.74 1.20
C 0.95 -0.37 2.51
H -1.60 0.77 5.35
H -0.90 2.31 4.79
H -0.25 1.51 6.24
H -2.02 1.15 3.16
H -2.42 0.47 0.84
H -1.78 -0.56 -1.18
H -0.84 -2.64 -2.12
H 0.42 -2.69 -0.81
H 1.28 -0.47 -1.52
H 1.31 -1.82 -4.54
H 1.27 -0.35 -5.50
H 2.25 -0.41 -4.03
H 0.20 2.12 -4.32
H -0.39 2.09 -2.65
H 1.32 1.73 -2.99
H 1.49 -1.27 0.66
H 1.88 -0.59 2.99

COC(=O)c1cncn1C(F)F, C6H6F2N2O2

Rotational constants (GHz): 1.510, 0.699, 0.515

18
COC(=O)c1cncn1C(F)F
C -1.68 -2.81 -0.16
O -1.04 -1.73 0.54
C -0.45 -0.84 -0.25
O -0.43 -0.90 -1.46
C 0.19 0.22 0.53
C 0.31 0.38 1.89
N 1.01 1.53 2.17
C 1.30 2.06 1.01
N 0.84 1.30 -0.03
C 0.90 1.67 -1.41
F -0.17 2.43 -1.73
F 2.00 2.43 -1.60
H -0.95 -3.36 -0.75
H -2.10 -3.44 0.61
H -2.46 -2.43 -0.81
H -0.06 -0.27 2.66
H 1.85 2.97 0.85
H 0.92 0.80 -2.05

CCCNC(=O)c1cccc(C#N)c1, C11H12N2O

Rotational constants (GHz): 1.458, 0.309, 0.266

26
CCCNC(=O)c1cccc(C#N)c1
C -0.98 0.04 4.44
C -0.79 0.37 2.97
C -0.75 -0.89 2.12
N -0.55 -0.63 0.71
C 0.68 -0.34 0.23
O 1.68 -0.37 0.93
C 0.76 0.00 -1.23
C 1.86 0.76 -1.65
C 2.00 1.11 -2.98
C 1.05 0.71 -3.92
C -0.04 -0.06 -3.50
C -1.01 -0.51 -4.46
N -1.80 -0.87 -5.22
C -0.18 -0.41 -2.16
H -0.99 0.95 5.05
H -1.92 -0.48 4.61
H -0.18 -0.60 4.81
H 0.14 0.91 2.82
H -1.60 1.01 2.62
H -1.68 -1.46 2.23
H 0.07 -1.53 2.45
H -1.35 -0.39 0.15
H 2.59 1.05 -0.91
H 2.84 1.70 -3.30
H 1.15 0.97 -4.96
H -1.02 -1.04 -1.87

C[S@@](=O)C[C@H](F)C(=O)O, C4H7FO3S

Rotational constants (GHz): 2.438, 0.901, 0.746

16
C[S@@](=O)C[C@H](F)C(=O)O
C 0.60 0.54 2.40
S 0.16 1.23 0.81
O 1.41 1.27 -0.00
C -0.77 -0.19 0.19
C -0.95 -0.07 -1.32
F -2.22 -0.47 -1.64
C 0.05 -0.93 -2.09
O -0.29 -1.82 -2.82
O 1.33 -0.63 -1.88
H 1.17 -0.37 2.24
H -0.31 0.35 2.97
H 1.21 1.29 2.90
H -0.24 -1.11 0.47
H -1.75 -0.17 0.66
H -0.84 0.97 -1.64
H 1.44 0.11 -1.24

CS(=O)(=O)[C@@]12CCCOCC[C@@H]1CC[C@@H](B(O)O)C2, C12H23BO5S

Rotational constants (GHz): 0.608, 0.285, 0.236

42
CS(=O)(=O)[C@@]12CCCOCC[C@@H]1CC[C@@H](B(O)O)C2
C 1.97 -1.82 -1.73
S 1.17 -1.61 -0.16
O 0.37 -2.78 0.08
O 2.22 -1.30 0.78
C 0.07 -0.17 -0.33
C -0.88 -0.44 -1.52
C -1.94 -1.53 -1.32
C -3.34 -0.97 -1.53
O -3.53 0.27 -0.88
C -3.28 0.27 0.52
C -1.94 0.88 0.92
C -0.70 -0.03 1.02
C 0.23 0.48 2.14
C 0.91 1.79 1.77
C 1.74 1.67 0.48
B 3.17 1.01 0.60
O 3.84 0.76 -0.57
O 3.89 0.91 1.76
C 0.87 1.10 -0.65
H 1.25 -2.11 -2.49
H 2.66 -2.64 -1.55
H 2.52 -0.93 -1.98
H -0.28 -0.62 -2.41
H -1.39 0.50 -1.70
H -1.86 -1.97 -0.34
H -1.78 -2.36 -2.02
H -3.52 -0.76 -2.58
H -4.08 -1.70 -1.19
H -3.38 -0.75 0.93
H -4.07 0.88 0.96
H -2.09 1.29 1.92
H -1.76 1.74 0.27
H -1.04 -1.03 1.31
H 0.98 -0.28 2.36
H -0.37 0.61 3.04
H 0.15 2.56 1.63
H 1.53 2.13 2.60
H 1.99 2.69 0.16
H 4.72 0.43 -0.39
H 3.36 1.05 2.55
H 0.12 1.85 -0.92
H 1.47 0.94 -1.55